**Reaction energies (calculated, gas phase, 298.15 K, ±0.02 eV)**

reaction: ΔH (eV)
C=C(C=CF)CC#N + Br = C=C(CC#N)CC(F)Br: -0.612
C=C(C=CF)CC#N + C = C=C(C)CC#N + C=CF: 0.235
C=C(C=CF)CC#N + O = N#CCC(C=CF)CO: -0.279
C=C(C=CF)CC#N + [H][H] = C=C(CC#N)CCF: -1.164
C=C(C=CF)CN + C = C=CCN + CC=CF: 0.325
C=C(C=CF)CN + BrBr = NCC(Br)(C=CF)CBr: -1.122
C=C(C=CF)CN + [H][H] = CC(C=CF)CN: -1.167
C=C(C=CF)CN + C=C = NCC1=CC(F)CCC1: -1.911